Conformers of OC[C@H]1CCNC[C@H]1C(F)F (computed, gas phase, atoms numbered as in the SMILES, hydrogens last, machine-learned potential, ±0.4 kJ/mol):

conformer: shape, relative energy (kJ/mol)
- 1: H12-O1-C2-C3 -173°; O1-C2-C3-C4 -177°; C7-C8-C9-F10 63°; C2 on C3 equatorial; C9 on C8 axial, 0.00
- 2: H12-O1-C2-C3 84°; O1-C2-C3-C4 177°; C7-C8-C9-F10 -168°; C2 on C3 equatorial; C9 on C8 axial, 1.41
- 3: H12-O1-C2-C3 171°; O1-C2-C3-C4 -57°; C7-C8-C9-F10 56°; C2 on C3 equatorial; C9 on C8 axial, 5.29
- 4: H12-O1-C2-C3 -76°; O1-C2-C3-C4 -48°; C7-C8-C9-F10 -170°; C2 on C3 equatorial; C9 on C8 axial, 7.09
- 5: H12-O1-C2-C3 162°; O1-C2-C3-C4 175°; C7-C8-C9-F10 -54°; C2 on C3 equatorial; C9 on C8 axial, 7.61